**Conformers, calculated (isolated molecules, atoms numbered as in the SMILES, hydrogens last, from a machine-learned potential, ±0.4 kJ/mol)**

C#CC[C@@H](Cc1ccc(C)cc1)C(=O)O

conformer	shape	relative energy (kJ/mol)
1	C2-C3-C4-C5 61°; C3-C4-C5-C6 61°; C4-C5-C6-C7 -90°; C3-C4-C13-O14 -5°; C4-C13-O15-H29 -179°	0.00
2	C2-C3-C4-C5 -62°; C3-C4-C5-C6 -60°; C4-C5-C6-C7 101°; C3-C4-C13-O14 -127°; C4-C13-O15-H29 -180°	1.87
3	C2-C3-C4-C5 64°; C3-C4-C5-C6 -174°; C4-C5-C6-C7 -95°; C3-C4-C13-O14 -75°; C4-C13-O15-H29 -179°	2.64
4	C2-C3-C4-C5 177°; C3-C4-C5-C6 -180°; C4-C5-C6-C7 81°; C3-C4-C13-O14 -59°; C4-C13-O15-H29 179°	3.87
5	C2-C3-C4-C5 179°; C3-C4-C5-C6 -64°; C4-C5-C6-C7 106°; C3-C4-C13-O14 136°; C4-C13-O15-H29 -178°	6.37

C=C[C@@H](S)O/C=C\P(C)C

conformer	shape	relative energy (kJ/mol)
1	C1-C2-C3-S4 -117°; C2-C3-S4-H15 52°; C2-C3-O5-C6 171°; C3-O5-C6-C7 178°; C6-C7-P8-C9 169°	0.00
2	C1-C2-C3-S4 16°; C2-C3-S4-H15 55°; C2-C3-O5-C6 164°; C3-O5-C6-C7 -161°; C6-C7-P8-C9 -67°	5.23
3	C1-C2-C3-S4 14°; C2-C3-S4-H15 59°; C2-C3-O5-C6 165°; C3-O5-C6-C7 164°; C6-C7-P8-C9 166°	5.28
4	C1-C2-C3-S4 -134°; C2-C3-S4-H15 -168°; C2-C3-O5-C6 -68°; C3-O5-C6-C7 176°; C6-C7-P8-C9 -66°	5.33

CN(C)c1ncoc1[P@@](C)CNN

conformer	shape	relative energy (kJ/mol)
1	C1-N2-C4-N5 172°; O7-C8-P9-C10 -50°; C8-P9-C11-N12 180°; P9-C11-N12-N13 -177°; C11-N12-N13-H27 31°	0.00
2	C1-N2-C4-N5 -174°; O7-C8-P9-C10 -49°; C8-P9-C11-N12 -178°; P9-C11-N12-N13 -176°; C11-N12-N13-H27 -84°	0.16
3	C1-N2-C4-N5 -171°; O7-C8-P9-C10 -51°; C8-P9-C11-N12 -180°; P9-C11-N12-N13 -176°; C11-N12-N13-H27 -85°	0.18
4	C1-N2-C4-N5 -172°; O7-C8-P9-C10 -41°; C8-P9-C11-N12 82°; P9-C11-N12-N13 76°; C11-N12-N13-H27 -81°	1.54
5	C1-N2-C4-N5 -34°; O7-C8-P9-C10 -40°; C8-P9-C11-N12 81°; P9-C11-N12-N13 78°; C11-N12-N13-H27 -54°	12.08

C/N=C(/O)CCc1ccccc1

conformer	shape	relative energy (kJ/mol)
1	N2-C3-O4-H16 0°; N2-C3-C5-C6 99°; C3-C5-C6-C7 -64°; C5-C6-C7-C8 92°	0.00
2	N2-C3-O4-H16 0°; N2-C3-C5-C6 104°; C3-C5-C6-C7 -65°; C5-C6-C7-C8 89°	0.68
3	N2-C3-O4-H16 -1°; N2-C3-C5-C6 97°; C3-C5-C6-C7 -179°; C5-C6-C7-C8 90°	5.77
4	N2-C3-O4-H16 1°; N2-C3-C5-C6 -73°; C3-C5-C6-C7 -59°; C5-C6-C7-C8 91°	6.87
5	N2-C3-O4-H16 0°; N2-C3-C5-C6 -164°; C3-C5-C6-C7 178°; C5-C6-C7-C8 88°	8.73